Calculated positions (Å), displacements from the relaxed shape (Å), forces (eV/Å, ±0.009) and work on the way back, half of force times distance (eV), distorted molecules. Atoms in the order of the SMILES, hydrogens last

Fc1ccc([C@H]2N[C@H]2c2ccc(Cl)cc2)cc1

{"atoms": ["F", "C", "C", "C", "C", "C", "N", "C", "C", "C", "C", "C", "Cl", "C", "C", "C", "C", "H", "H", "H", "H", "H", "H", "H", "H", "H", "H", "H"],
 "positions": [[3.922, 2.337, 1.157], [2.878, 1.293, 1.203], [3.139, 0.063, 0.626], [2.149, -0.91, 0.67], [0.92, -0.656, 1.281], [-0.124, -1.714, 1.273], [-1.47, -1.342, 1.706], [-1.263, -1.687, 0.299], [-1.406, -0.603, -0.706], [-1.879, 0.66, -0.36], [-1.982, 1.664, -1.315], [-1.607, 1.398, -2.624], [-1.732, 2.646, -3.818], [-1.135, 0.145, -2.994], [-1.039, -0.849, -2.03], [0.695, 0.591, 1.856], [1.675, 1.577, 1.822], [4.093, -0.117, 0.153], [2.335, -1.877, 0.22], [0.227, -2.704, 1.539], [-1.911, -2.11, 2.197], [-1.608, -2.66, -0.03], [-2.17, 0.846, 0.663], [-2.35, 2.644, -1.052], [-0.852, -0.043, -4.018], [-0.671, -1.828, -2.311], [-0.255, 0.78, 2.334], [1.517, 2.55, 2.262]],
 "displacements": [[0.094, 0.095, -0.004], [0.0, 0.0, 0.0], [0.0, 0.0, 0.0], [0.0, 0.0, 0.0], [0.0, 0.0, 0.0], [0.0, 0.0, 0.0], [0.0, 0.0, 0.0], [0.0, 0.0, 0.0], [0.0, 0.0, 0.0], [0.0, 0.0, 0.0], [0.0, 0.0, 0.0], [0.0, 0.0, 0.0], [0.0, 0.0, 0.0], [0.0, 0.0, 0.0], [0.0, 0.0, 0.0], [0.0, 0.0, 0.0], [0.0, 0.0, 0.0], [0.0, 0.0, 0.0], [0.0, 0.0, 0.0], [0.0, 0.0, 0.0], [0.0, 0.0, 0.0], [0.0, 0.0, 0.0], [0.0, 0.0, 0.0], [0.0, 0.0, 0.0], [0.0, 0.0, 0.0], [0.0, 0.0, 0.0], [0.0, 0.0, 0.0], [0.0, 0.0, 0.0]],
 "forces": [[-2.495, -2.502, 0.112], [1.78, 1.793, -0.07], [0.382, 0.355, -0.029], [-0.071, -0.006, 0.032], [0.016, 0.031, -0.024], [0.02, -0.006, 0.006], [-0.023, -0.025, 0.005], [-0.005, 0.007, -0.008], [-0.002, 0.017, -0.034], [0.002, -0.016, 0.005], [-0.001, 0.006, 0.0], [0.002, -0.005, -0.001], [0.002, -0.003, -0.002], [-0.011, 0.008, 0.01], [-0.001, 0.011, 0.042], [0.039, -0.058, -0.026], [0.341, 0.339, -0.023], [-0.012, -0.014, 0.001], [0.015, 0.031, 0.002], [0.011, -0.007, 0.005], [0.014, 0.022, -0.001], [0.006, 0.0, 0.009], [0.0, 0.003, -0.006], [-0.002, 0.006, 0.004], [0.008, -0.005, -0.013], [0.001, -0.01, -0.008], [0.006, 0.027, 0.0], [-0.018, 0.003, 0.014]],
 "work": [[0.236], [0.0], [0.0], [0.0], [0.0], [0.0], [0.0], [0.0], [0.0], [0.0], [0.0], [0.0], [0.0], [0.0], [0.0], [0.0], [0.0], [0.0], [0.0], [0.0], [0.0], [0.0], [0.0], [0.0], [0.0], [0.0], [0.0], [0.0]]}

Sum of the work: 0.236 eV. Energy above the relaxed shape: 0.270 eV

CN(C)COC(=O)/C=C\C(C)(C)C

{"atoms": ["C", "N", "C", "C", "O", "C", "O", "C", "C", "C", "C", "C", "C", "H", "H", "H", "H", "H", "H", "H", "H", "H", "H", "H", "H", "H", "H", "H", "H", "H", "H", "H"],
 "positions": [[-0.184, 0.778, -4.367], [0.492, -0.397, -3.921], [2.037, -0.191, -3.904], [0.082, -0.794, -2.65], [0.334, 0.202, -1.599], [-0.079, -0.095, -0.378], [-0.527, -1.235, -0.099], [0.298, 1.033, 0.588], [0.023, 1.091, 1.853], [-0.56, 0.077, 2.909], [-1.902, -0.282, 2.656], [-0.497, 0.635, 4.28], [0.335, -1.233, 2.96], [-1.269, 0.563, -4.377], [-0.011, 0.932, -5.458], [0.049, 1.682, -3.818], [2.33, 0.661, -3.404], [2.343, -0.141, -5.029], [2.473, -1.08, -3.592], [0.586, -1.71, -2.226], [-0.927, -1.108, -2.627], [0.627, 1.795, 0.005], [0.409, 2.043, 2.324], [-2.374, -0.945, 3.315], [-2.536, 0.638, 2.404], [-1.97, -0.763, 1.546], [-1.083, 1.602, 4.221], [-0.839, 0.03, 5.002], [0.554, 1.023, 4.558], [0.298, -1.658, 1.946], [1.369, -1.002, 3.11], [-0.004, -1.89, 3.679]],
 "displacements": [[0.002, 0.03, 0.046], [-0.048, 0.0, -0.031], [0.057, 0.014, 0.046], [0.0, 0.034, -0.022], [0.015, -0.004, 0.019], [-0.036, 0.037, -0.008], [0.006, -0.029, 0.002], [0.049, 0.049, 0.035], [-0.037, 0.047, -0.028], [-0.067, 0.028, 0.03], [0.049, 0.015, 0.099], [-0.052, -0.071, 0.02], [-0.026, -0.01, 0.045], [-0.014, 0.017, -0.005], [-0.107, 0.032, -0.005], [0.029, 0.013, 0.039], [0.015, -0.002, -0.033], [0.066, -0.076, -0.041], [-0.006, 0.014, -0.026], [-0.025, 0.014, 0.085], [0.061, -0.086, 0.024], [-0.045, -0.055, -0.06], [0.046, 0.052, 0.001], [-0.032, 0.017, -0.014], [0.029, 0.035, -0.139], [0.062, 0.034, -0.05], [-0.034, -0.012, -0.062], [-0.007, 0.007, -0.015], [-0.024, 0.054, 0.025], [-0.039, 0.082, -0.015], [-0.027, -0.022, -0.052], [0.017, 0.003, -0.007]],
 "forces": [[-1.284, -0.005, -1.995], [3.155, 0.11, 0.797], [-2.848, -0.943, -4.781], [0.988, -2.145, 1.801], [-0.393, 0.996, -0.751], [0.195, -2.798, 1.617], [0.593, 2.8, -0.599], [-2.016, -3.683, -2.493], [0.292, 0.808, 4.2], [4.435, -0.872, -0.081], [-3.879, 0.475, -6.497], [2.578, 5.866, -1.674], [-0.001, 2.025, -3.244], [0.37, 0.313, 0.539], [0.408, 0.055, 0.799], [-0.039, 0.234, 0.176], [0.607, 1.734, 1.219], [-0.517, 0.324, 1.944], [0.713, -1.402, 1.097], [0.052, 0.83, -1.022], [-1.385, 0.406, -0.022], [1.324, 2.507, -0.921], [-0.661, -0.991, -0.298], [-0.565, -0.716, 1.16], [0.516, -1.022, 1.127], [0.2, 0.519, 2.622], [0.226, -0.953, 0.643], [-1.327, -2.219, 2.454], [-1.353, -0.897, -0.349], [-0.173, -0.311, 0.563], [0.613, 0.342, 0.475], [-0.825, -1.386, 1.492]],
 "work": [[0.047], [0.088], [0.198], [0.056], [0.012], [0.062], [0.039], [0.183], [0.045], [0.162], [0.413], [0.292], [0.083], [0.001], [0.023], [-0.004], [0.017], [0.069], [0.026], [0.038], [0.06], [0.071], [0.041], [0.005], [0.089], [0.051], [0.018], [0.022], [0.012], [0.014], [0.024], [0.014]]}

Sum of the work: 2.273 eV. Energy above the relaxed shape: 2.279 eV

CN(C)C/C=C/COS(C)(=O)=O

{"atoms": ["C", "N", "C", "C", "C", "C", "C", "O", "S", "C", "O", "O", "H", "H", "H", "H", "H", "H", "H", "H", "H", "H", "H", "H", "H", "H", "H"],
 "positions": [[3.056, 0.647, 0.39], [1.874, 0.369, 0.596], [1.284, 0.124, 1.797], [1.057, 1.641, -0.31], [-0.188, 1.356, -0.44], [-1.0, 0.876, -1.434], [-2.489, 0.34, -1.51], [-2.638, -0.833, -1.281], [-2.336, -1.633, 0.058], [-0.805, -2.327, -0.366], [-2.425, -0.702, 1.098], [-3.333, -2.822, -0.063], [3.411, -0.436, 0.885], [3.461, 1.348, 0.803], [3.367, 0.485, -0.482], [0.247, 0.012, 1.494], [1.715, -0.582, 2.322], [1.341, 1.225, 2.404], [1.496, 2.575, 0.264], [1.532, 1.643, -1.164], [-1.002, 1.616, 0.557], [-0.23, 0.375, -2.24], [-2.764, 1.041, -0.672], [-2.821, 0.686, -2.313], [-0.079, -1.448, -0.217], [-0.462, -2.84, -1.197], [-0.553, -2.885, 0.557]],
 "displacements": [[-0.099, 0.133, -0.055], [0.166, -0.015, 0.151], [0.069, -0.195, -0.017], [-0.059, 0.129, -0.034], [0.181, 0.0, -0.054], [-0.034, 0.082, 0.001], [-0.065, -0.156, -0.058], [0.027, 0.106, 0.107], [0.085, 0.056, 0.071], [-0.026, -0.032, -0.193], [0.035, 0.031, 0.051], [-0.025, -0.025, -0.038], [-0.185, -0.096, -0.071], [-0.031, -0.083, -0.148], [-0.155, -0.046, 0.098], [0.106, -0.127, -0.33], [0.011, -0.077, -0.008], [-0.08, -0.021, 0.032], [0.133, 0.111, 0.042], [-0.026, 0.109, 0.108], [-0.025, -0.028, 0.093], [0.15, -0.089, 0.047], [0.17, 0.069, -0.054], [0.079, -0.094, 0.074], [-0.002, 0.018, -0.009], [0.269, 0.063, -0.125], [0.048, 0.026, -0.148]],
 "forces": [[5.134, -9.289, 2.893], [-11.865, 0.18, -4.478], [-3.2, 7.641, -0.332], [8.003, 1.239, 6.643], [-14.559, -0.322, 2.629], [4.687, -2.708, -2.407], [6.697, 11.336, 7.498], [-1.808, -11.562, 0.683], [-5.672, -6.178, -3.729], [2.881, 2.94, 4.74], [0.921, 0.569, 1.487], [3.779, 4.531, 1.012], [1.255, 2.357, -0.549], [4.721, 8.268, 4.957], [2.386, -0.684, -7.49], [-0.339, -0.546, 1.248], [2.0, -3.69, 2.571], [-0.33, -2.649, -0.409], [-1.604, -1.497, -0.738], [2.843, -0.428, -4.448], [2.519, -0.448, -2.395], [-1.985, 1.3, 0.943], [-1.298, -0.524, -0.392], [-3.301, 2.299, -6.923], [-0.805, -0.936, -0.511], [-0.842, -0.963, -1.977], [-0.215, -0.232, -0.523]],
 "work": [[0.951], [1.324], [0.853], [0.269], [1.389], [0.192], [1.319], [0.601], [0.546], [0.542], [-0.063], [0.123], [0.21], [0.783], [0.536], [0.189], [-0.143], [-0.034], [0.205], [0.3], [0.137], [0.185], [0.118], [0.495], [0.005], [0.02], [-0.031]]}

Sum of the work: 11.021 eV. Energy above the relaxed shape: 10.921 eV

COC(C)(COC(F)(F)F)OC

{"atoms": ["C", "O", "C", "C", "C", "O", "C", "F", "F", "F", "O", "C", "H", "H", "H", "H", "H", "H", "H", "H", "H", "H", "H"],
 "positions": [[0.249, 0.769, -2.0], [0.163, 1.234, -0.663], [0.365, 0.265, 0.328], [0.098, 0.967, 1.644], [-0.523, -0.961, 0.152], [-1.608, -0.218, 0.148], [-2.78, -1.461, -0.16], [-3.98, -0.909, -0.178], [-2.584, -2.071, -1.336], [-2.773, -2.421, 0.772], [1.653, -0.304, 0.248], [2.719, 0.604, 0.471], [0.32, 1.653, -2.626], [-0.643, 0.207, -2.282], [1.135, 0.15, -2.147], [-0.957, 1.217, 1.709], [0.368, 0.316, 2.474], [0.674, 1.887, 1.701], [-0.252, -1.49, -0.759], [-0.397, -1.62, 1.007], [2.815, 0.854, 1.528], [3.623, 0.101, 0.143], [2.584, 1.519, -0.106]],
 "displacements": [[0.0, 0.0, 0.0], [0.0, 0.0, 0.0], [0.0, 0.0, 0.0], [0.0, 0.0, 0.0], [0.0, 0.0, 0.0], [0.271, 0.287, 0.07], [0.0, 0.0, 0.0], [0.0, 0.0, 0.0], [0.0, 0.0, 0.0], [0.0, 0.0, 0.0], [0.0, 0.0, 0.0], [0.0, 0.0, 0.0], [0.0, 0.0, 0.0], [0.0, 0.0, 0.0], [0.0, 0.0, 0.0], [0.0, 0.0, 0.0], [0.0, 0.0, 0.0], [0.0, 0.0, 0.0], [0.0, 0.0, 0.0], [0.0, 0.0, 0.0], [0.0, 0.0, 0.0], [0.0, 0.0, 0.0], [0.0, 0.0, 0.0]],
 "forces": [[0.06, 0.018, 0.061], [0.192, -0.007, -0.076], [2.257, -0.559, 0.162], [0.049, 0.063, 0.075], [4.21, 0.62, 0.582], [-9.329, -4.37, -1.738], [0.131, 1.595, 0.296], [0.904, 0.168, 0.111], [0.492, 1.01, 0.856], [0.595, 1.197, -0.393], [0.531, 0.38, 0.06], [0.047, -0.095, -0.056], [-0.009, 0.002, -0.001], [-0.026, -0.007, 0.018], [-0.016, 0.009, 0.006], [0.114, 0.057, 0.065], [0.017, -0.006, -0.003], [0.041, -0.005, -0.005], [-0.222, 0.011, -0.206], [-0.081, -0.126, 0.157], [0.005, 0.016, 0.027], [0.034, 0.014, 0.008], [0.002, 0.016, -0.005]],
 "work": [[0.0], [0.0], [0.0], [0.0], [0.0], [1.952], [0.0], [0.0], [0.0], [0.0], [0.0], [0.0], [0.0], [0.0], [0.0], [0.0], [0.0], [0.0], [0.0], [0.0], [0.0], [0.0], [0.0]]}

Sum of the work: 1.952 eV. Energy above the relaxed shape: 2.486 eV